Distorted molecules, calculated positions (Å) and forces (eV/Å, ±0.009). Atoms in the order of the SMILES, hydrogens last

C=CS[C@H](Cl)C=C

Energy above the relaxed shape: 3.437 eV

14
positions, forces
C -1.683 -2.621 0.833 -5.041 6.473 7.046
C -1.544 -1.309 0.606 0.636 -0.750 -1.473
S -0.623 -0.648 -0.819 0.398 0.359 2.413
C 0.230 0.691 0.186 -7.271 4.926 -13.526
Cl -1.123 1.951 0.671 1.363 -1.059 0.030
C 1.140 1.489 -1.016 -10.042 -2.797 2.068
C 2.331 1.569 -0.762 5.751 3.069 -4.079
H -1.288 -3.258 0.304 4.022 -6.547 -5.363
H -2.301 -2.963 1.749 1.081 0.625 -1.733
H -1.987 -0.521 1.159 -0.409 0.382 0.646
H 0.734 0.465 0.892 6.115 -3.071 9.206
H 0.552 1.781 -1.903 0.565 0.081 0.801
H 2.877 2.033 -1.572 0.554 0.280 -0.064
H 2.944 1.162 -0.121 2.280 -1.973 4.029

COC(=O)[C@H]1C=C(c2ccc(OC)cc2)C1

Energy above the relaxed shape: 0.336 eV

30
positions, forces
C 4.407 -2.891 -2.389 1.356 -0.182 -0.744
O 3.889 -2.561 -1.153 -4.506 0.080 0.862
C 2.412 -2.631 -1.206 1.673 0.040 -0.009
O 1.800 -2.952 -2.193 0.941 0.242 0.672
C 1.818 -2.214 0.110 0.300 0.022 -0.036
C 1.702 -0.707 0.285 0.007 -0.013 -0.019
C 0.356 -0.727 0.349 0.011 -0.005 -0.005
C -0.687 0.269 0.522 -0.029 -0.017 0.008
C -0.389 1.617 0.713 0.010 0.008 -0.003
C -1.392 2.566 0.869 -0.004 0.015 -0.010
C -2.728 2.166 0.835 -0.010 0.002 0.023
O -3.783 3.009 0.976 0.017 -0.002 -0.009
C -3.490 4.383 1.147 0.001 -0.025 -0.002
C -3.044 0.820 0.650 0.017 0.006 -0.011
C -2.034 -0.112 0.495 0.000 0.007 0.003
C 0.266 -2.233 0.184 -0.024 -0.008 -0.073
H 4.096 -2.207 -3.173 -0.049 0.073 -0.053
H 5.468 -2.790 -2.192 0.296 -0.162 -0.607
H 4.167 -3.907 -2.689 -0.033 -0.069 -0.003
H 2.334 -2.729 0.920 0.020 -0.007 -0.012
H 2.455 0.065 0.332 0.012 0.001 -0.003
H 0.645 1.935 0.739 0.008 0.000 0.001
H -1.123 3.601 1.014 -0.003 -0.010 0.002
H -2.935 4.776 0.295 -0.001 0.009 -0.008
H -2.920 4.554 2.062 0.006 0.000 0.007
H -4.448 4.885 1.219 -0.009 0.005 0.001
H -4.085 0.532 0.626 -0.003 -0.005 0.001
H -2.288 -1.154 0.346 -0.004 -0.005 0.002
H -0.132 -2.773 1.044 0.008 -0.011 -0.003
H -0.208 -2.582 -0.731 -0.012 0.009 0.023